## Reaction energies (calculated, gas phase, 298.15 K, ±0.8 kcal/mol)

| reaction | ΔH (kcal/mol) | Gibbs energy of reaction (kcal/mol) | log10 K |
| --- | --- | --- | --- |
| S[SiH2]OCCc1ccccc1 + O[N+](=O)[O-] (nitric acid) -> O=[N+]([O-])c1ccc(CCO[SiH2]S)cc1 + O (water) | -28.9 | -27.9 | 20.4 |